Conformers, computed (gas phase, atoms numbered as in the SMILES, hydrogens last, from a machine-learned potential, ±0.1 kcal/mol):

CN(c1nccnn1)[C@H]1CC[C@@H](Cl)C1:

conformer,shape,relative energy (kcal/mol)
1,C1-N2-C3-N4 5°; C1-N2-C9-C10 -57°,0.00
2,C1-N2-C3-N4 9°; C1-N2-C9-C10 -57°,0.00
3,C1-N2-C3-N4 -7°; C1-N2-C9-C10 135°,0.62
4,C1-N2-C3-N4 175°; C1-N2-C9-C10 133°,0.90

C#Cc1c(C(F)(F)F)nc2ccc(CO)cc2c1S(C)(=O)=O:

conformer,shape,relative energy (kcal/mol)
1,C3-C4-C5-F6 58°; C12-C13-C14-O15 49°; C13-C14-O15-H28 63°; C17-C18-S19-C20 -110°,0.00
2,C3-C4-C5-F6 59°; C12-C13-C14-O15 -52°; C13-C14-O15-H28 -62°; C17-C18-S19-C20 -112°,0.12
3,C3-C4-C5-F6 177°; C12-C13-C14-O15 -42°; C13-C14-O15-H28 173°; C17-C18-S19-C20 -110°,0.75
4,C3-C4-C5-F6 -59°; C12-C13-C14-O15 165°; C13-C14-O15-H28 169°; C17-C18-S19-C20 71°,1.56

O=S(=O)(c1cncnc1C#CC1CC1)[C@H]1COC[C@H]2CCC[C@H]21:

conformer,shape,relative energy (kcal/mol)
1,O1-S2-C4-C5 -131°; O1-S2-C15-C16 67°; S2 on C15 equatorial; C20 on C19 equatorial; C22 on C23 axial,0.00
2,O1-S2-C4-C5 0°; O1-S2-C15-C16 -39°; S2 on C15 equatorial; C20 on C19 equatorial; C22 on C23 axial,0.99
3,O1-S2-C4-C5 130°; O1-S2-C15-C16 -173°; S2 on C15 equatorial; C20 on C19 equatorial; C22 on C23 axial,1.03
4,O1-S2-C4-C5 2°; O1-S2-C15-C16 -58°; S2 on C15 equatorial; C20 on C19 equatorial; C22 on C23 axial,1.29
5,O1-S2-C4-C5 -17°; O1-S2-C15-C16 -176°; S2 on C15 equatorial; C20 on C19 equatorial; C22 on C23 axial,2.59

O=S(=O)(c1cncnc1C#CC1CC1)[C@H]1COC[C@@H]2CCC[C@H]21:

conformer,shape,relative energy (kcal/mol)
1,O1-S2-C4-C5 -128°; O1-S2-C15-C16 42°; S2 on C15 axial; C20 on C19 equatorial; C22 on C23 equatorial,0.00
2,O1-S2-C4-C5 3°; O1-S2-C15-C16 -72°; S2 on C15 axial; C20 on C19 equatorial; C22 on C23 equatorial,0.40
3,O1-S2-C4-C5 3°; O1-S2-C15-C16 -68°; S2 on C15 axial; C20 on C19 equatorial; C22 on C23 equatorial,0.43
4,O1-S2-C4-C5 -152°; O1-S2-C15-C16 -174°; S2 on C15 axial; C20 on C19 equatorial; C22 on C23 equatorial,0.52
5,O1-S2-C4-C5 15°; O1-S2-C15-C16 -180°; S2 on C15 axial; C20 on C19 equatorial; C22 on C23 equatorial,1.30

O=S(=O)(c1cncnc1C#CC1CC1)[C@H]1COC[C@@H]2CCC[C@@H]21:

conformer,shape,relative energy (kcal/mol)
1,O1-S2-C4-C5 -129°; O1-S2-C15-C16 50°; S2 on C15 equatorial; C20 on C19 axial; C22 on C23 equatorial,0.00
2,O1-S2-C4-C5 1°; O1-S2-C15-C16 -57°; S2 on C15 equatorial; C20 on C19 axial; C22 on C23 equatorial,0.05
3,O1-S2-C4-C5 -150°; O1-S2-C15-C16 180°; S2 on C15 axial; C20 on C19 equatorial; C22 on C23 axial,0.94
4,O1-S2-C4-C5 -132°; O1-S2-C15-C16 52°,2.69

NC(=O)[C@H]1CCS[C@H]2[C@@H](CCC[C@H]2/C=N\O)C1:

conformer,shape,relative energy (kcal/mol)
1,H18-N1-C2-O3 4°; N1-C2-C4-C5 91°; C12-C13-C14-N15 -76°; C14-N15-O16-H35 -177°; S7 on C8 equatorial; C17 on C9 equatorial; C14 on C13 axial,0.00
2,H18-N1-C2-O3 174°; N1-C2-C4-C5 127°; C12-C13-C14-N15 -76°; C14-N15-O16-H35 -177°; S7 on C8 equatorial; C17 on C9 equatorial; C14 on C13 axial,0.06
3,H18-N1-C2-O3 5°; N1-C2-C4-C5 -88°; C12-C13-C14-N15 -76°; C14-N15-O16-H35 -177°; S7 on C8 equatorial; C17 on C9 equatorial; C14 on C13 axial,1.75
4,H18-N1-C2-O3 -8°; N1-C2-C4-C5 148°; C12-C13-C14-N15 -74°; C14-N15-O16-H35 -177°; S7 on C8 equatorial; C17 on C9 equatorial; C14 on C13 axial,1.90